## Tautomers (calculated, isolated molecules, 298.15 K, ±0.018 eV)

tautomer A: tautomer B; ΔH (A to B) (eV); ΔG (A to B) (eV); B at equilibrium (%)
CP(C)C(=O)CC=CO: CP(C)C(=O)CCC=O; -0.485; -0.476; >99
CP(C)C(O)=CCC=O: CP(C)C(=O)CCC=O; -0.402; -0.430; >99
CP(C)C(O)=CC=CO: CP(C)C(=O)CCC=O; -0.600; -0.624; >99
CS(=O)C(O)=CCC=O: CS(=O)C(=O)CCC=O; -0.380; -0.372; >99
CS(=O)C(O)=CC=CO: CS(=O)C(=O)CCC=O; -0.492; -0.528; >99
CS(=O)C(=O)CC=CO: CS(=O)C(=O)CCC=O; -0.206; -0.235; >99
CSC(O)=CCC=O: CSC(=O)CCC=O; -0.794; -0.817; >99
CSC(O)=CC=CO: CSC(=O)CCC=O; -1.043; -1.043; >99
CSC(=O)CC=CO: CSC(=O)CCC=O; -0.274; -0.307; >99